Calculated forces (±0.9 kJ/mol/Å), one bond to hydrogen stretched or pressed. Atoms in the order of the SMILES, hydrogens last

| molecule | bond | relaxed length (Å) | length (Å) | force on H, away from its neighbour (kJ/mol/Å) | energy above the relaxed shape (kJ/mol) |
| --- | --- | --- | --- | --- | --- |
| COCC(=S)C(=O)OC | C1–H12 | 1.084 | 0.954 | 632.2 | 36.3 |
| FC[C@H]1O[C@H]1c1ccc(C(F)(F)F)cc1 | C5–H19 | 1.085 | 1.411 | -433.6 | 96.3 |
| C[C@H](O)N=[N+]=[N-] | C1–H8 | 1.089 | 1.001 | 362.4 | 14.6 |
| CC(=O)N[C@@H]1C=C[C@@H](CCl)C=C1 | C1–H14 | 1.088 | 1.197 | -258.1 | 15.6 |
| COC(=O)C(=O)/C=C\[C@H](O)CF | C11–H21 | 1.089 | 1.001 | 365.3 | 14.8 |
| C[Si](C)(C)c1cc(C(F)F)[nH]n1 | C4–H21 | 1.091 | 1.003 | 359.8 | 14.5 |